Computed enthalpies of isomers (gas phase, 298.15 K)

C5H7P (±0.7 kJ/mol):

isomer: relative enthalpy (kJ/mol)
C#CC/C=C\P: 6
C#CC/C=C/P: 0

C5H8N2O3 (±0.8 kJ/mol):

CC(=O)N[C@H]1O[C@H]1C(N)=O: 1
CC(=O)N[C@H]1O[C@@H]1C(N)=O: 0

C13H20N2O2S (±1.2 kJ/mol):

CS[C@H](O/C=C/[C@@H]1CCNC1)N(C)c1ccoc1: 3
CS[C@H](O/C=C/[C@H]1CCNC1)N(C)c1ccoc1: 2
CS[C@H](O/C=C\[C@H]1CCNC1)N(C)c1ccoc1: 1
CS[C@H](O/C=C\[C@@H]1CCNC1)N(C)c1ccoc1: 0

C11H14OS (±2 kJ/mol):

COC[C@H]1C[C@@H]1/C=C\c1cccs1: 185
O=C[C@@H]1CC[C@@H](c2cccs2)CC1: 0